## Electron affinities of radicals, calculated (gas phase, 298.15 K, ±0.5 kcal/mol)

{"radical": "CN(C)[CH]C(=O)N(C)CN", "anion": "CN(C)[CH-]C(=O)N(C)CN", "electron_affinity_kcal_per_mol": 25.9}
{"radical": "[NH]CCON=O", "anion": "[NH-]CCON=O", "electron_affinity_kcal_per_mol": 28.6}
{"radical": "CC(C)(C)C1[CH]C(=O)NCC1", "anion": "CC(C)(C)C1[CH-]C(=O)NCC1", "electron_affinity_kcal_per_mol": 31.4}
{"radical": "CN(C)CC(=O)N(C)C[NH]", "anion": "CN(C)CC(=O)N(C)C[NH-]", "electron_affinity_kcal_per_mol": 35.1}
{"radical": "OCc1nc2ccc([S])cc2[nH]1", "anion": "OCc1nc2ccc([S-])cc2[nH]1", "electron_affinity_kcal_per_mol": 54.1}
{"radical": "COc1ccc(C(O)(C[CH]C(=O)O)OC)cc1", "anion": "COc1ccc(C(O)(C[CH-]C(=O)O)OC)cc1", "electron_affinity_kcal_per_mol": 54.3}
{"radical": "CC(C)(C)C1CC[N]C(=O)C1", "anion": "CC(C)(C)C1CC[N-]C(=O)C1", "electron_affinity_kcal_per_mol": 56.5}
{"radical": "[NH]C(=O)c1nc[nH]n1", "anion": "[NH-]C(=O)c1nc[nH]n1", "electron_affinity_kcal_per_mol": 66.0}
{"radical": "[O]Cc1nc2ccc(S)cc2[nH]1", "anion": "[O-]Cc1nc2ccc(S)cc2[nH]1", "electron_affinity_kcal_per_mol": 67.2}
{"radical": "COc1ccc(C2=CN=N[N]2)cc1", "anion": "COc1ccc(-c2cnn[n-]2)cc1", "electron_affinity_kcal_per_mol": 73.3}
{"radical": "OCC1=Nc2ccc(S)cc2[N]1", "anion": "OCc1nc2ccc(S)cc2[n-]1", "electron_affinity_kcal_per_mol": 77.9}
{"radical": "COc1ccc(C([O])(CCC(=O)O)OC)cc1", "anion": "COc1ccc(C([O-])(CCC(=O)O)OC)cc1", "electron_affinity_kcal_per_mol": 79.8}
{"radical": "NC(=O)C1=N[N]C=N1", "anion": "NC(=O)c1nc[n-]n1", "electron_affinity_kcal_per_mol": 90.9}
{"radical": "COc1ccc(C(O)(CCC([O])=O)OC)cc1", "anion": "COc1ccc(C(O)(CCC(=O)[O-])OC)cc1", "electron_affinity_kcal_per_mol": 92.7}